Enthalpies of homolysis, calculated (gas phase, 298.15 K, ±2 kJ/mol)

O=CCNS(=O)(=O)c1cccc(C2CC2)c1:

bond: radicals formed | enthalpy of homolysis (kJ/mol)
N-S: [NH]CC=O + O=[S](=O)c1cccc(C2CC2)c1 | 308
C-C: [CH]=O + [CH2]NS(=O)(=O)c1cccc(C2CC2)c1 | 327
C-H: O=C[CH]NS(=O)(=O)c1cccc(C2CC2)c1 + [H] | 335
C-N: [CH2]C=O + [NH]S(=O)(=O)c1cccc(C2CC2)c1 | 342
C-S: O=CCN[S](=O)=O + [c]1cccc(C2CC2)c1 | 358
C-H: O=[C]CNS(=O)(=O)c1cccc(C2CC2)c1 + [H] | 379
C-H: O=CCNS(=O)(=O)c1cccc([C]2CC2)c1 + [H] | 408
N-H: O=CC[N]S(=O)(=O)c1cccc(C2CC2)c1 + [H] | 440
C-H: O=CCNS(=O)(=O)c1cccc(C2[CH]C2)c1 + [H] | 455
C-H: O=CCNS(=O)(=O)c1cc[c]c(C2CC2)c1 + [H] | 472
C-H: O=CCNS(=O)(=O)c1c[c]cc(C2CC2)c1 + [H] | 472
C-C: O=CCNS(=O)(=O)c1c[c]ccc1 + [CH]1CC1 | 473
C-H: O=CCNS(=O)(=O)c1[c]ccc(C2CC2)c1 + [H] | 479
C-H: O=CCNS(=O)(=O)c1[c]c(C2CC2)ccc1 + [H] | 481

CC(C)CC=CO:

C-C: C[CH]C + [CH2]C=CO | 301
O-H: CC(C)CC=C[O] + [H] | 343
C-H: CC(C)[CH]C=CO + [H] | 353
C-C: [CH3] + C[CH]CC=CO | 373
C-H: C[C](C)CC=CO + [H] | 408
C-H: [CH2]C(C)CC=CO + [H] | 426
C-C: [CH2]C(C)C + [CH]=CO | 428
C-O: [CH]=CCC(C)C + [OH] | 457
C-H: CC(C)CC=[C]O + [H] | 459
C-H: CC(C)C[C]=CO + [H] | 461

CN(C)COc1cccc(Cl)c1:

C-O: [CH2]N(C)C + [O]c1cccc(Cl)c1 | 268
C-N: [CH3] + C[N]COc1cccc(Cl)c1 | 340
C-N: C[N]C + [CH2]Oc1cccc(Cl)c1 | 344
C-H: [CH2]N(C)COc1cccc(Cl)c1 + [H] | 392
C-H: CN(C)[CH]Oc1cccc(Cl)c1 + [H] | 394
C-Cl: CN(C)COc1c[c]ccc1 + [Cl] | 405
C-O: CN(C)C[O] + Clc1c[c]ccc1 | 425
C-H: CN(C)COc1c[c]cc(Cl)c1 + [H] | 471
C-H: CN(C)COc1[c]ccc(Cl)c1 + [H] | 473
C-H: CN(C)COc1[c]c(Cl)ccc1 + [H] | 477
C-H: CN(C)COc1cc[c]c(Cl)c1 + [H] | 483

C#CCC=COC(C=C)C1CO1:

C-O: C#CCC=C[O] + C=C[CH]C1CO1 | 195
C-H: C#C[CH]C=COC(C=C)C1CO1 + [H] | 324
C-C: C#CCC=CO[CH]C=C + [CH]1CO1 | 328
C-H: C#CCC=CO[C](C=C)C1CO1 + [H] | 343
C-C: C#C[CH2] + [CH]=COC(C=C)C1CO1 | 377
C-C: C#CCC=CO[CH]C1CO1 + [CH]=C | 400
C-O: [CH]=CCC#C + C=CC([O])C1CO1 | 424
C-H: C#CCC=COC(C=C)[C]1CO1 + [H] | 429
C-H: C#CCC=COC(C=C)C1[CH]O1 + [H] | 435
C-H: C#CCC=[C]OC(C=C)C1CO1 + [H] | 452
C-C: [C]#C + [CH2]C=COC(C=C)C1CO1 | 454
C-H: C#CCC=COC([C]=C)C1CO1 + [H] | 460
C-H: C#CC[C]=COC(C=C)C1CO1 + [H] | 466
C-H: [CH]=CC(OC=CCC#C)C1CO1 + [H] | 470
C-H: [C]#CCC=COC(C=C)C1CO1 + [H] | 560

CC(CN)CCC=O:

C-C: C[CH]CCC=O + [CH2]N | 338
C-C: [CH2]C(C)CN + [CH2]C=O | 347
C-C: [CH2]CC(C)CN + [CH]=O | 352
C-N: [CH2]C(C)CCC=O + [NH2] | 360
C-C: C[CH]CN + [CH2]CC=O | 370
C-C: [CH3] + NC[CH]CCC=O | 371
C-H: CC(CN)C[CH]C=O + [H] | 372
C-H: CC(CN)CC[C]=O + [H] | 375
C-H: CC([CH]N)CCC=O + [H] | 389
C-H: C[C](CN)CCC=O + [H] | 407
C-H: CC([CH]CC=O)CN + [H] | 413
N-H: CC(C[NH])CCC=O + [H] | 418
C-H: [CH2]C(CN)CCC=O + [H] | 423

CS(=O)(=O)c1nccc(Br)n1:

C-S: C[S](=O)=O + Brc1ccn[c]n1 | 307
C-S: [CH3] + O=[S](=O)c1nccc(Br)n1 | 312
C-Br: CS(=O)(=O)c1n[c]ccn1 + [Br] | 322
C-H: [CH2]S(=O)(=O)c1nccc(Br)n1 + [H] | 440
C-H: CS(=O)(=O)c1n[c]cc(Br)n1 + [H] | 454
C-H: CS(=O)(=O)c1nc[c]c(Br)n1 + [H] | 486

COCCN(C)C(=O)CC=O:

C-C: COCCN(C)[C]=O + [CH2]C=O | 326
C-C: [CH2]C(=O)N(C)CCOC + [CH]=O | 332
C-C: [CH2]OC + [CH2]N(C)C(=O)CC=O | 336
C-O: [CH3] + CN(CC[O])C(=O)CC=O | 351
C-O: C[O] + [CH2]CN(C)C(=O)CC=O | 365
C-N: COCC[N]C(=O)CC=O + [CH3] | 374
C-H: COCCN(C)C(=O)C[C]=O + [H] | 380
C-H: COCCN(C)C(=O)[CH]C=O + [H] | 381
C-N: [CH2]COC + C[N]C(=O)CC=O | 387
C-H: [CH2]N(CCOC)C(=O)CC=O + [H] | 390
C-N: C[N]CCOC + O=[C]CC=O | 393
C-H: COC[CH]N(C)C(=O)CC=O + [H] | 394
C-H: CO[CH]CN(C)C(=O)CC=O + [H] | 400
C-H: [CH2]OCCN(C)C(=O)CC=O + [H] | 405

CCCP(=O)(OC)OC:

C-C: [CH3] + [CH2]CP(=O)(OC)OC | 373
C-C: [CH2]C + [CH2]P(=O)(OC)OC | 374
C-O: CCCP([O])(=O)OC + [CH3] | 375
C-P: [CH2]CC + CO[P](=O)OC | 384
C-H: C[CH]CP(=O)(OC)OC + [H] | 408
C-H: [CH2]OP(=O)(CCC)OC + [H] | 412
C-H: CC[CH]P(=O)(OC)OC + [H] | 415
C-H: [CH2]CCP(=O)(OC)OC + [H] | 426
O-P: CCC[P](=O)OC + C[O] | 458